# Calculated reaction energies (gas phase, 298.15 K, machine-learned potential, ±0.6 kcal/mol)

reaction	heat of reaction (kcal/mol)
CC(C)COCN + methane, C ⇌ isobutane, CC(C)C + COCN	5.6
CC(C)COCN(C)C + chlorine, ClCl ⇌ CC(C)C(Cl)OCN(C)C + hydrogen chloride, Cl	-35.1
CC(C)COCS(C)(=O)=O + chlorine, ClCl ⇌ CC(C)C(Cl)OCS(C)(=O)=O + hydrogen chloride, Cl	-33.7